Enthalpies of isomers (computed, isolated molecules, 298.15 K)

C9H8ClNO3 (±0.03 eV):

isomer: ΔH relative to the lowest isomer listed (eV)
O=C(CCl)Nc1cccc(C(=O)O)c1: 0.000
NC(=O)COC(=O)c1cccc(Cl)c1: 0.316
O=C(O)CNC(=O)c1cccc(Cl)c1: 0.088
O=C(O)c1cccc(C(=O)NCCl)c1: 0.011
O=C(O)CC(=O)Nc1cccc(Cl)c1: 0.021
NC(=O)c1cccc(C(=O)OCCl)c1: 0.267

C6H9NO5 (±0.01 eV):

COC(=O)/C(COC(C)=O)=N/O: 0.000
COC(=O)/C(COC(C)=O)=N\O: 0.041

C5H11BO3S (±0.009 eV):

C[S@](=O)[C@H]1CC[C@H]1B(O)O: 0.091
C[S@](=O)[C@@H]1CC[C@H]1B(O)O: 0.000
C[S@](=O)[C@@H]1CC[C@@H]1B(O)O: 0.195
C[S@](=O)[C@H]1CC[C@@H]1B(O)O: 0.213

C8H14N2O2 (±0.01 eV):

O=[N+]([O-])[C@H]1CC[C@H]2CNCC[C@@H]21: 0.000
O=[N+]([O-])[C@H]1CC[C@@H]2CNCC[C@H]21: 0.015
O=[N+]([O-])[C@H]1CC[C@H]2CNCC[C@H]21: 0.025
O=[N+]([O-])[C@H]1CC[C@@H]2CNCC[C@@H]21: 0.001